Conformers of CC[C@H]1C[C@H](NN)C[C@H](CO)O1 (calculated, isolated molecules, atoms numbered as in the SMILES, hydrogens last, ±0.1 kcal/mol):

conformer	shape	ΔE (kcal/mol)
1	C1-C2-C3-C4 -177°; C4-C5-N6-N7 61°; C5-N6-N7-H23 151°; C8-C9-C10-O11 -179°; C9-C10-O11-H30 51°; C2 on C3 axial; N6 on C5 equatorial; C10 on C9 equatorial	0.00
2	C1-C2-C3-C4 66°; C4-C5-N6-N7 168°; C5-N6-N7-H23 -30°; C8-C9-C10-O11 -180°; C9-C10-O11-H30 50°; C2 on C3 axial; N6 on C5 equatorial; C10 on C9 equatorial	0.31
3	C1-C2-C3-C4 66°; C4-C5-N6-N7 71°; C5-N6-N7-H23 88°; C8-C9-C10-O11 180°; C9-C10-O11-H30 49°; C2 on C3 axial; N6 on C5 equatorial; C10 on C9 equatorial	0.62
4	C1-C2-C3-C4 -56°; C4-C5-N6-N7 77°; C5-N6-N7-H23 -88°; C8-C9-C10-O11 -61°; C9-C10-O11-H30 -53°	3.25
5	C1-C2-C3-C4 175°; C4-C5-N6-N7 65°; C5-N6-N7-H23 -157°; C8-C9-C10-O11 180°; C9-C10-O11-H30 45°; hydrogen bond O11-H···O12 2.27 Å	3.43